Reaction enthalpies from bond strengths (computed, gas phase, 298.15 K, bond dissociation enthalpies in kcal/mol, ±0.6 kcal/mol)

C=CC(OCC=Cc1ccncc1)C(C)=O + hydrogen peroxide, OO -> C=CC(OCC=CO)C(C)=O + Oc1ccncc1
Broken: C-C in C=CC(OCC=Cc1ccncc1)C(C)=O 117.2, O-O in hydrogen peroxide, OO 50.1
Formed: C-O in C=CC(OCC=CO)C(C)=O 113.0, C-O in Oc1ccncc1 112.4
ΔH = 167.3 - 225.4 = -58.1 kcal/mol

C#CC1CCC(C=O)CC1 + water, O -> C#CC1CCC(O)CC1 + formaldehyde, C=O
Broken: C-C in C#CC1CCC(C=O)CC1 82.8, O-H in water, O 118.6
Formed: C-O in C#CC1CCC(O)CC1 96.0, C-H in formaldehyde, C=O 88.1
ΔH = 201.4 - 184.1 = 17.3 kcal/mol